Conformers of COc1ccc(C/N=C\CN)cc1, calculated (gas phase, atoms numbered as in the SMILES, hydrogens last, machine-learned potential, ±0.1 kcal/mol)

conformer: shape | energy above the lowest (kcal/mol)
1: C1-O2-C3-C4 -1°; C5-C6-C7-N8 -126°; C6-C7-N8-C9 77°; N8-C9-C10-N11 -100°; C9-C10-N11-H24 -57° | 0.00
2: C1-O2-C3-C4 -180°; C5-C6-C7-N8 -140°; C6-C7-N8-C9 69°; N8-C9-C10-N11 -108°; C9-C10-N11-H24 -171° | 0.35
3: C1-O2-C3-C4 -180°; C5-C6-C7-N8 -45°; C6-C7-N8-C9 -71°; N8-C9-C10-N11 -163°; C9-C10-N11-H24 -170° | 0.49